Bonds broken and formed, computed (gas phase, 298.15 K, bond dissociation enthalpies in kcal/mol, ±0.5 kcal/mol):

COC(=O)c1nnc[nH]1 + C (methane) → COC (dimethyl ether) + O=Cc1nnc[nH]1; broken O-C in COC(=O)c1nnc[nH]1 102.2, C-H in C (methane) 104.7; formed O-C in COC (dimethyl ether) 83.5, C-H in O=Cc1nnc[nH]1 94.7; ΔH 206.9 - 178.2 = 28.7 kcal/mol

CB(C)CC=O + OO (hydrogen peroxide) → CB(C)CC(=O)O + O (water); broken C-H in CB(C)CC=O 88.3, O-O in OO (hydrogen peroxide) 50.1; formed C-O in CB(C)CC(=O)O 109.3, H-O in O (water) 118.6; ΔH 138.4 - 227.9 = -89.5 kcal/mol